Calculated reaction thermochemistry (gas phase, 298.15 K, ±3 kJ/mol)

| reaction | type | reaction enthalpy (kJ/mol) |
| --- | --- | --- |
| CC(=O)OCOC(=O)NCCN + ClCl ⇌ CC(=O)OC(Cl)OC(=O)NCCN + Cl | chlorination of a saturated carbon | -113 |